Proton affinities (computed, gas phase, 298.15 K, ±2 kJ/mol)

**C=C(C)CC(=O)CCC**

ion formed	atom	proton affinity (kJ/mol)
C=C(C)CC(=[OH+])CCC	O	859.3

**C=CCC(=O)CC#N**

ion formed	atom	proton affinity (kJ/mol)
C=CCC(=O)CC#[NH+]	N	792.1
C=CCC(=[OH+])CC#N	O	785.8

**C=CCC(=O)CC1CC1**

ion formed	atom	proton affinity (kJ/mol)
C=CCC(=[OH+])CC1CC1	O	857.3

**C=CCC(=O)CCC**

ion formed	atom	proton affinity (kJ/mol)
C=CCC(=[OH+])CCC	O	850.6

**C=CCC(=O)CF**

ion formed	atom	proton affinity (kJ/mol)
C=CCC(=[OH+])CF	O	804.9

**C=CCC(=O)C[N+](=O)[O-]**

ion formed	atom	proton affinity (kJ/mol)
C=CCC(=[OH+])C[N+](=O)[O-]	O	802.3

**C=CCCC(=O)CCO**

ion formed	atom	proton affinity (kJ/mol)
C=CCCC(=[OH+])CCO	O	874.0